**Reaction enthalpies from bond strengths (calculated, isolated molecules, 298.15 K, bond dissociation enthalpies in kJ/mol, machine-learned potential, ±2 kJ/mol)**

COCNC(=O)NCc1ccccc1 + water (O) -> O=C(O)NCc1ccccc1 + COCN; broken C-N in COCNC(=O)NCc1ccccc1 399, O-H in water (O) 496; formed C-O in O=C(O)NCc1ccccc1 457, N-H in COCN 428; ΔH 895 - 885 = 10 kJ/mol

N#CCC(O)Cc1ccccc1 + hydrogen sulfide (S) -> OC(S)Cc1ccccc1 + acetonitrile (CC#N); broken C-C in N#CCC(O)Cc1ccccc1 341, S-H in hydrogen sulfide (S) 380; formed C-S in OC(S)Cc1ccccc1 304, C-H in acetonitrile (CC#N) 403; ΔH 721 - 707 = 14 kJ/mol